Calculated positions (Å) and forces (eV/Å, ±0.009), distorted molecules. Atoms in the order of the SMILES, hydrogens last

## N/C=C\[C@H](C=O)CCl

Energy above the relaxed shape: 0.463 eV

16
positions, forces
N 0.135 1.094 -1.703 -0.074 0.072 0.014
C 0.890 -0.035 -1.479 0.076 -0.120 0.043
C 0.879 -0.832 -0.392 0.046 0.015 -0.005
C -0.019 -0.653 0.812 0.368 -0.264 0.152
C -1.437 -0.765 0.299 5.219 -7.624 2.914
O -2.044 0.107 -0.036 -5.814 8.320 -3.144
C 0.246 0.652 1.537 0.009 -0.005 -0.041
Cl -0.704 0.739 3.051 -0.010 -0.002 -0.003
H -0.740 1.167 -1.205 0.047 0.015 -0.052
H 0.078 1.391 -2.659 -0.011 -0.002 0.010
H 1.605 -0.254 -2.261 -0.014 0.011 0.000
H 1.577 -1.655 -0.380 0.002 0.030 -0.011
H 0.155 -1.481 1.500 0.036 0.011 0.010
H -1.827 -1.790 0.194 0.122 -0.470 0.094
H 1.293 0.725 1.812 -0.018 0.015 -0.002
H -0.034 1.514 0.939 0.016 -0.002 0.020

## C1CC([C@H]2CN=NN2)C1

Energy above the relaxed shape: 2.087 eV

20
positions, forces
C -1.276 -2.097 0.053 -7.255 8.223 1.377
C -1.016 -1.035 -1.068 3.165 -1.142 1.690
C 0.021 -0.417 -0.016 2.090 0.357 -1.895
C 0.223 1.080 -0.030 -4.300 0.075 -3.691
C 1.164 1.572 0.885 2.194 3.898 5.909
N 2.490 1.753 0.170 -1.734 -0.370 2.163
N 2.171 1.746 -0.994 1.443 0.020 -4.971
N 0.856 1.560 -1.327 0.272 0.937 3.929
C -0.751 -0.988 1.131 1.591 -3.675 -0.231
H -2.386 -2.335 0.194 1.579 -0.061 -0.218
H -0.744 -2.860 0.030 4.815 -6.708 -0.360
H -1.788 -0.351 -1.254 -1.288 0.715 -0.197
H -0.535 -1.392 -1.974 -0.293 -0.017 -0.195
H 1.112 -0.864 -0.171 -2.288 0.423 0.425
H -0.813 1.604 0.022 1.634 -0.887 0.133
H 1.286 0.966 1.818 0.024 0.320 -0.888
H 0.933 2.708 1.342 0.374 -2.807 -1.350
H 0.689 1.158 -2.200 -0.031 -0.839 -1.278
H -0.151 -1.420 1.993 -0.887 0.741 -0.890
H -1.524 -0.352 1.440 -1.107 0.799 0.537

## N#CCC(=O)OC(=O)Cc1ccccc1

Energy above the relaxed shape: 0.229 eV

24
positions, forces
N -2.613 2.847 1.579 0.108 -0.036 0.046
C -2.396 2.051 0.771 -0.337 -0.373 -0.855
C -2.169 1.071 -0.328 4.038 0.209 3.896
C -1.943 -0.325 0.289 -0.608 0.251 -0.583
O -2.016 -0.647 1.435 0.135 0.228 -0.083
O -1.708 -1.188 -0.734 0.127 -0.102 0.037
C -0.956 -2.346 -0.480 0.027 0.002 0.000
O -1.264 -3.351 -1.033 -0.007 -0.010 -0.005
C 0.268 -2.146 0.389 -0.019 -0.003 -0.018
C 0.948 -0.823 0.143 0.008 0.003 -0.002
C 1.475 -0.536 -1.119 0.000 0.027 0.024
C 2.054 0.699 -1.377 0.009 0.006 -0.009
C 2.117 1.664 -0.375 0.006 -0.021 -0.028
C 1.605 1.383 0.885 -0.011 0.030 0.040
C 1.023 0.144 1.143 -0.007 -0.007 -0.002
H -2.893 1.067 -1.020 -2.597 0.007 -2.462
H -1.174 1.332 -0.771 -0.870 -0.181 0.025
H -0.044 -2.228 1.428 -0.007 0.003 0.007
H 0.923 -2.985 0.166 0.007 -0.004 -0.001
H 1.422 -1.281 -1.902 -0.002 -0.015 -0.015
H 2.457 0.909 -2.358 -0.006 -0.001 0.014
H 2.564 2.627 -0.577 0.002 0.007 0.001
H 1.648 2.128 1.669 -0.001 -0.024 -0.019
H 0.606 -0.064 2.119 0.003 0.001 -0.008

## C=C/C=C(/N)C(=O)Cl

Energy above the relaxed shape: 1.999 eV

14
positions, forces
C -2.276 0.775 -1.555 7.876 -1.611 3.887
C -1.390 0.020 -0.690 -1.706 1.375 -0.672
C 0.005 0.448 -0.502 -1.690 -7.811 5.721
C 0.977 -0.187 0.412 -4.221 1.165 -2.917
N 2.247 0.265 0.426 1.835 0.004 1.892
C 0.603 -1.304 1.251 -5.064 -3.582 -0.287
O -0.479 -2.050 1.162 5.369 3.651 0.523
Cl 1.758 -1.636 2.539 -0.180 -0.228 0.052
H -3.175 0.441 -1.659 -5.339 -1.408 -0.878
H -1.800 1.579 -2.028 -0.074 1.084 -0.965
H -1.804 -0.828 -0.043 0.843 1.310 -1.297
H 0.359 1.191 -0.977 2.284 5.414 -3.576
H 2.334 1.210 0.110 0.188 0.286 -0.098
H 2.664 0.122 1.373 -0.123 0.350 -1.382